A relaxed molecule: calculated positions (Å); atoms in the order of the SMILES, hydrogens last

O=CCC(=O)OC(=O)CCl

Positions:
O1 0.878 -1.091 1.219
C2 -0.293 -1.340 1.368
C3 -1.427 -0.398 1.052
C4 -1.035 1.028 0.762
O5 -1.508 1.967 1.323
O6 -0.021 1.262 -0.147
C7 0.311 0.351 -1.117
O8 -0.440 -0.457 -1.568
C9 1.747 0.588 -1.496
Cl10 2.220 -0.333 -2.919
H11 -0.616 -2.318 1.759
H12 -1.965 -0.816 0.199
H13 -2.111 -0.372 1.898
H14 2.359 0.283 -0.651
H15 1.903 1.647 -1.682

Bonds of each atom but hydrogen, with their lengths:
O1: C2 1.206
C2: O1 1.206, C3 1.508, H11 1.102
C3: C2 1.508, C4 1.507, H12 1.092, H13 1.088
C4: C3 1.507, O5 1.192, O6 1.382
O5: C4 1.192
O6: C4 1.382, C7 1.372
C7: O6 1.372, O8 1.192, C9 1.504
O8: C7 1.192
C9: C7 1.504, Cl10 1.760, H14 1.087, H15 1.086
Cl10: C9 1.760

Double bonds: O1=C2, C4=O5, C7=O8